## Vibrations of OC[C@H]1C=CCC[C@@H]1c1ccco1, C11H14O2 (computed, isolated molecules, harmonic)

Frequencies (harmonic, cm-1): 41, 50, 91, 115, 134, 226, 242, 268, 319, 336, 379, 429, 457, 491, 610, 629, 695, 704, 718, 745, 794, 818, 861, 876, 891, 899, 907, 938, 965, 993, 997, 1026, 1030, 1056, 1094, 1105, 1115, 1127, 1181, 1188, 1200, 1217, 1244, 1254, 1274, 1296, 1318, 1324, 1364, 1377, 1383, 1402, 1421, 1425, 1435, 1484, 1500, 1514, 1553, 1644, 1701, 3006, 3018, 3020, 3038, 3055, 3068, 3093, 3105, 3130, 3167, 3256, 3267, 3291, 3812
Zero-point energy: 605 kJ/mol
Entropy at 298.15 K (vibrations below 60 cm^-1 counted as 60): 447.6 J/(mol K)
Rotational constants (GHz): 1.331, 0.592, 0.481